**Reaction energies (computed, gas phase, 298.15 K, ±5 kJ/mol)**

| reaction | reaction enthalpy (kJ/mol) | Gibbs energy of reaction (kJ/mol) |
| --- | --- | --- |
| CC(C)(CS(N)(=O)=O)c1cccc2cc(C(=O)O)ccc12 + C ⇌ CC + CC(CS(N)(=O)=O)c1cccc2cc(C(=O)O)ccc12 | -4 | -12 |
| CC(C)(CS(N)(=O)=O)c1cccc2cc(C(=O)O)ccc12 + ClCl ⇌ CC(C)(c1cccc2cc(C(=O)O)ccc12)C(Cl)S(N)(=O)=O + Cl | -97 | -94 |